Computed positions (Å), displacements from the relaxed shape (Å), forces (kcal/mol/Å, ±0.2) and work on the way back, half of force times distance (kcal/mol), a distorted molecule. Atoms in the order of the SMILES, hydrogens last

N#CCc1ccn[nH]1

13
positions, displacements, forces, work
N 0.248 -1.083 -3.162 0.049 -0.024 -0.023 -87.9 112.4 139.7 5.1
C -0.300 -0.362 -2.276 -0.043 0.012 0.051 135.1 -184.7 -236.4 10.0
C -0.759 0.383 -1.280 0.024 -0.074 -0.035 -79.6 136.9 126.7 8.2
C -0.062 0.160 0.095 0.056 0.020 0.033 -6.8 -31.2 -70.6 1.7
C -0.293 0.699 1.313 0.026 0.044 -0.009 35.2 -25.5 30.4 0.2
C 0.642 0.014 2.146 0.043 0.052 0.011 24.4 -51.8 -31.9 1.0
N 1.389 -0.956 1.410 0.074 -0.043 -0.029 -42.2 57.1 45.7 3.5
N 0.909 -0.810 0.171 0.050 -0.025 -0.011 -63.7 103.2 111.4 3.5
H -0.624 1.549 -1.488 0.004 0.045 0.020 -4.4 -53.6 0.9 1.2
H -1.923 0.302 -1.154 -0.065 0.011 0.021 47.8 -2.7 -4.7 1.6
H -1.019 1.395 1.646 0.005 -0.019 0.035 -8.4 11.3 -2.1 0.2
H 0.722 0.035 3.230 -0.046 -0.029 0.037 5.4 2.5 -10.6 0.4
H 1.221 -1.340 -0.506 -0.028 0.014 0.043 45.0 -73.9 -98.5 3.3

Sum of the work: 39.8 kcal/mol. Energy above the relaxed shape: 40.9 kcal/mol